Computed vibrations (isolated molecules, harmonic)

**N#CCC(=S)Cc1cccs1, C8H7NS2**

Frequencies (harmonic, cm-1): 34, 49, 55, 91, 136, 254, 267, 347, 352, 364, 432, 495, 552, 573, 632, 692, 716, 755, 765, 853, 868, 921, 927, 943, 944, 1061, 1095, 1117, 1174, 1190, 1236, 1254, 1289, 1309, 1377, 1396, 1452, 1471, 1478, 1578, 2297, 3046, 3050, 3120, 3135, 3210, 3227, 3256
Zero-point energy: 81.3 kcal/mol
Entropy at 298.15 K (vibrations below 60 cm^-1 counted as 60): 437.8 J/(mol K)
Rotational constants (GHz): 1.170, 0.668, 0.470

**N#CCC(=S)OC(F)(F)F, C4H2F3NOS**

Frequencies (harmonic, cm-1): 34, 55, 98, 138, 170, 297, 330, 348, 409, 443, 492, 555, 610, 634, 735, 802, 895, 948, 984, 1167, 1205, 1216, 1274, 1291, 1313, 1389, 1462, 2306, 3068, 3153
Zero-point energy: 39.8 kcal/mol
Entropy at 298.15 K (vibrations below 60 cm^-1 counted as 60): 409.9 J/(mol K)
Rotational constants (GHz): 1.563, 0.882, 0.656

**N#CCCC(=S)C(=O)O, C5H5NO2S**

Frequencies (harmonic, cm-1): 39, 64, 77, 168, 216, 280, 339, 373, 433, 483, 537, 573, 683, 734, 768, 835, 922, 959, 1027, 1109, 1199, 1232, 1251, 1291, 1361, 1375, 1403, 1476, 1487, 1806, 2298, 3075, 3081, 3130, 3144, 3600
Zero-point energy: 61.2 kcal/mol
Entropy at 298.15 K (vibrations below 60 cm^-1 counted as 60): 400.3 J/(mol K)
Rotational constants (GHz): 1.813, 1.104, 0.861

**N#CCCC(=S)OC(F)(F)F, C5H4F3NOS**

Frequencies (harmonic, cm-1): 37, 51, 58, 100, 141, 166, 198, 314, 350, 379, 434, 452, 535, 577, 604, 637, 732, 779, 796, 911, 963, 1035, 1046, 1153, 1201, 1224, 1271, 1273, 1291, 1314, 1362, 1400, 1482, 1494, 2302, 3066, 3075, 3120, 3157
Zero-point energy: 57.9 kcal/mol
Entropy at 298.15 K (vibrations below 60 cm^-1 counted as 60): 441.3 J/(mol K)
Rotational constants (GHz): 1.636, 0.506, 0.425

**N#CCCC(=S)c1ccc([N+](=O)[O-])cc1, C10H8N2O2S**

Frequencies (harmonic, cm-1): 27, 39, 56, 66, 81, 135, 180, 206, 246, 269, 300, 365, 388, 414, 425, 487, 529, 543, 553, 633, 655, 701, 726, 769, 828, 848, 862, 878, 905, 961, 988, 1000, 1005, 1032, 1068, 1125, 1133, 1176, 1205, 1222, 1245, 1297, 1329, 1345, 1364, 1373, 1385, 1435, 1478, 1494, 1529, 1585, 1640, 1648, 2297, 3070, 3073, 3120, 3128, 3209, 3210, 3237, 3239
Zero-point energy: 104.0 kcal/mol
Entropy at 298.15 K (vibrations below 60 cm^-1 counted as 60): 494.3 J/(mol K)
Rotational constants (GHz): 1.052, 0.284, 0.237

**N#Cc1ccc(C(=S)CC(N)=O)cc1, C10H8N2OS**

Frequencies (harmonic, cm-1): 31, 55, 66, 83, 128, 145, 195, 233, 263, 358, 387, 395, 408, 441, 468, 530, 540, 551, 563, 610, 630, 654, 740, 762, 808, 856, 866, 891, 910, 994, 1006, 1013, 1039, 1107, 1135, 1169, 1204, 1213, 1231, 1285, 1304, 1331, 1350, 1375, 1440, 1493, 1542, 1600, 1632, 1651, 1769, 2281, 3088, 3153, 3195, 3202, 3213, 3215, 3581, 3717
Zero-point energy: 101.6 kcal/mol
Entropy at 298.15 K (vibrations below 60 cm^-1 counted as 60): 475.9 J/(mol K)
Rotational constants (GHz): 1.212, 0.335, 0.274